## Calculated geometry (isolated molecules, Å, at the energy minimum)

### CC(=O)OCOC(=N)CCC#N, C7H10N2O3

Rotational constants (GHz): 1.226, 0.806, 0.622

22
CC(=O)OCOC(=N)CCC#N C7H10N2O3
C -1.198 -2.384 -1.679
C -0.327 -2.126 -0.492
O 0.837 -2.406 -0.389
O -1.027 -1.492 0.489
C -0.271 -1.127 1.622
O 0.554 -0.021 1.325
C -0.052 1.191 1.253
N -1.236 1.368 1.655
C 0.896 2.188 0.645
C 1.538 1.656 -0.642
C 0.528 1.258 -1.624
N -0.293 0.936 -2.371
H -0.705 -3.089 -2.339
H -2.168 -2.759 -1.363
H -1.349 -1.439 -2.199
H -0.992 -0.874 2.390
H 0.407 -1.923 1.905
H -1.519 2.330 1.512
H 1.693 2.397 1.360
H 0.360 3.115 0.452
H 2.148 0.783 -0.422
H 2.175 2.418 -1.087

### CC(C)(C)CNc1cccc(-c2ccccc2)c1, C17H21N

Rotational constants (GHz): 0.738, 0.192, 0.162

39
CC(C)(C)CNc1cccc(-c2ccccc2)c1 C17H21N
C 1.594 3.781 -1.284
C 2.196 2.376 -1.303
C 3.472 2.376 -0.463
C 2.530 1.969 -2.735
C 1.236 1.367 -0.669
N -0.027 1.284 -1.371
C -1.042 0.470 -0.879
C -2.346 0.639 -1.368
C -3.371 -0.172 -0.915
C -3.130 -1.170 0.025
C -1.840 -1.353 0.518
C -1.561 -2.406 1.519
C -2.471 -2.675 2.545
C -2.214 -3.666 3.483
C -1.040 -4.409 3.413
C -0.126 -4.151 2.397
C -0.384 -3.158 1.459
C -0.804 -0.528 0.067
H 1.275 4.056 -0.278
H 2.334 4.510 -1.615
H 0.738 3.874 -1.954
H 3.267 2.689 0.561
H 4.206 3.062 -0.886
H 3.918 1.381 -0.433
H 1.635 1.923 -3.353
H 3.002 0.986 -2.756
H 3.221 2.686 -3.182
H 1.710 0.382 -0.694
H 1.092 1.629 0.390
H -0.372 2.177 -1.682
H -2.540 1.405 -2.108
H -4.370 -0.033 -1.307
H -3.932 -1.815 0.353
H -3.376 -2.087 2.616
H -2.927 -3.854 4.274
H -0.840 -5.181 4.142
H 0.785 -4.729 2.328
H 0.320 -2.979 0.658
H 0.183 -0.655 0.486

### C1NC[C@@H]2[C@H]3CCS[C@@H]3[C@@H]2N1, C8H14N2S

Rotational constants (GHz): 1.951, 0.711, 0.605

25
C1NC[C@@H]2[C@H]3CCS[C@@H]3[C@@H]2N1 C8H14N2S
C -0.516 2.585 0.502
N -1.692 1.932 -0.026
C -1.357 1.160 -1.222
C -0.114 0.295 -1.080
C -0.075 -0.909 -0.104
C -0.159 -2.414 -0.181
C 0.608 -2.842 1.101
S 1.877 -1.548 1.547
C 1.387 -0.591 0.103
C 1.053 0.892 -0.206
N 0.491 1.613 0.916
H -0.151 3.269 -0.278
H -0.792 3.177 1.373
H -2.053 1.312 0.689
H -2.218 0.551 -1.500
H -1.195 1.877 -2.031
H 0.276 0.016 -2.061
H -0.590 -0.582 0.803
H -1.169 -2.822 -0.155
H 0.347 -2.790 -1.070
H 1.118 -3.793 0.970
H -0.075 -2.926 1.944
H 1.953 -0.951 -0.759
H 1.826 1.449 -0.746
H 1.218 2.040 1.471

### C1NC[C@@H]2[C@H]3CCS[C@@H]3[C@H]2N1, C8H14N2S

Rotational constants (GHz): 2.250, 0.621, 0.513

25
C1NC[C@@H]2[C@H]3CCS[C@@H]3[C@H]2N1 C8H14N2S
C 1.296 0.920 2.445
N 0.537 2.033 1.851
C -0.668 1.632 1.104
C -0.110 0.741 0.020
C -0.737 -0.376 -0.844
C -1.125 -0.571 -2.289
C -0.963 -2.105 -2.478
S 0.300 -2.772 -1.275
C 0.607 -1.099 -0.687
C 0.679 -0.413 0.685
N 1.831 -0.018 1.458
H 0.677 0.323 3.128
H 2.117 1.350 3.013
H 0.302 2.697 2.576
H -1.160 2.530 0.732
H -1.387 1.071 1.719
H 0.588 1.326 -0.584
H -1.458 -0.915 -0.220
H -2.147 -0.278 -2.530
H -0.445 -0.031 -2.949
H -0.647 -2.357 -3.487
H -1.900 -2.617 -2.270
H 1.337 -0.620 -1.344
H -0.001 -0.936 1.364
H 2.479 0.486 0.861

### N#CN1CCN(N)CC1, C5H10N4

Rotational constants (GHz): 4.700, 0.988, 0.853

19
N#CN1CCN(N)CC1 C5H10N4
N -0.107 -3.794 -1.278
C -0.020 -2.697 -0.905
N 0.126 -1.440 -0.462
C 0.054 -0.395 -1.490
C 0.546 0.908 -0.897
N -0.251 1.252 0.271
N 0.192 2.519 0.745
C -0.131 0.215 1.287
C -0.636 -1.106 0.744
H -0.976 -0.277 -1.842
H 0.682 -0.694 -2.325
H 1.611 0.810 -0.635
H 0.441 1.712 -1.620
H 1.019 2.403 1.331
H -0.541 2.900 1.328
H 0.917 0.103 1.612
H -0.731 0.504 2.149
H -1.703 -1.024 0.513
H -0.492 -1.900 1.473